Conformers of CC(=O)N[C@@H]1C[C@@H]2N[C@]2([Si](C)(C)C)[C@H]1/C=N/O (calculated, gas phase, atoms numbered as in the SMILES, hydrogens last, machine-learned potential, ±0.4 kJ/mol):

conformer: shape | ΔE (kJ/mol)
1: C1-C2-N4-C5 176°; C2-N4-C5-C6 -111°; N8-C9-Si10-C11 25°; C9-C14-C15-N16 -112°; C15-N16-O17-H38 177°; hydrogen bond N4-H···N8 2.24 Å | 0.00
2: C1-C2-N4-C5 -177°; C2-N4-C5-C6 -124°; N8-C9-Si10-C11 -94°; C9-C14-C15-N16 -113°; C15-N16-O17-H38 177°; hydrogen bond N4-H···N8 2.24 Å | 0.09
3: C1-C2-N4-C5 -171°; C2-N4-C5-C6 -157°; N8-C9-Si10-C11 177°; C9-C14-C15-N16 28°; C15-N16-O17-H38 179°; hydrogen bond N4-H···N8 2.22 Å | 6.63